One bond to hydrogen stretched or pressed, calculated positions (Å) and forces (eV/Å, ±0.009). Atoms in the order of the SMILES, hydrogens last

molecule,bond,relaxed length (Å),length (Å),"force on H, away from its neighbour (eV/Å)",energy above the relaxed shape (eV)
C=C[C@@H](O/C=C/O)[S@](C)=O,C9–H19,1.086,1.000,3.796,0.152

C=C[C@@H](O/C=C/O)[S@](C)=O

atom,x (Å),y (Å),z (Å),Fx (eV/Å),Fy (eV/Å),Fz (eV/Å)
C1,-1.745,1.995,0.241,-0.037,0.005,0.005
C2,-1.879,0.697,0.503,-0.005,0.020,-0.002
C3,-0.860,-0.333,0.152,0.005,-0.002,0.008
O4,0.234,0.237,-0.506,-0.001,-0.011,0.027
C5,0.929,-0.641,-1.328,0.007,0.031,-0.044
C6,1.215,-0.256,-2.569,0.012,-0.031,0.030
O7,1.966,-0.967,-3.456,-0.005,0.006,-0.001
S8,-0.355,-1.230,1.698,-0.098,-0.016,0.020
C9,0.597,0.112,2.406,-2.484,-1.007,2.435
O10,0.624,-2.267,1.280,0.042,-0.018,-0.012
H11,-2.518,2.696,0.521,0.016,-0.019,-0.005
H12,-0.870,2.372,-0.266,0.019,0.005,-0.005
H13,-2.761,0.322,1.007,0.002,-0.001,0.006
H14,-1.301,-1.135,-0.449,-0.001,-0.003,0.002
H15,1.244,-1.572,-0.876,0.001,-0.003,0.005
H16,0.879,0.688,-2.968,-0.003,0.003,-0.003
H17,2.256,-1.784,-3.041,-0.004,0.003,0.001
H18,-0.066,0.936,2.659,-0.034,-0.027,0.032
H19,1.291,0.395,1.744,2.629,1.071,-2.520
H20,1.060,-0.293,3.303,-0.060,-0.009,0.021